# Calculated bond dissociation enthalpy by substituent (isolated molecules, 298.15 K, machine-learned potential, ±0.02 eV)

substituent: molecule; product; bond dissociation enthalpy (eV)
ethyl: CCCNC(=O)OCC1CC1; CCC[NH] + O=[C]OCC1CC1; 4.407
H: CNC(=O)OCC1CC1; C[NH] + O=[C]OCC1CC1; 4.387
methyl: CCNC(=O)OCC1CC1; CC[NH] + O=[C]OCC1CC1; 4.399
acetyl: CC(=O)CNC(=O)OCC1CC1; CC(=O)C[NH] + O=[C]OCC1CC1; 4.425
mercapto: O=C(NCS)OCC1CC1; O=[C]OCC1CC1 + [NH]CS; 4.404
isopropyl: CC(C)CNC(=O)OCC1CC1; CC(C)C[NH] + O=[C]OCC1CC1; 4.400
ethynyl: C#CCNC(=O)OCC1CC1; C#CC[NH] + O=[C]OCC1CC1; 4.381
methoxy: COCNC(=O)OCC1CC1; COC[NH] + O=[C]OCC1CC1; 4.426
formyl: O=CCNC(=O)OCC1CC1; [NH]CC=O + O=[C]OCC1CC1; 4.420
cyclopropyl: O=C(NCC1CC1)OCC1CC1; O=[C]OCC1CC1 + [NH]CC1CC1; 4.398
methoxycarbonyl: COC(=O)CNC(=O)OCC1CC1; COC(=O)C[NH] + O=[C]OCC1CC1; 4.397
dimethylamino: CN(C)CNC(=O)OCC1CC1; CN(C)C[NH] + O=[C]OCC1CC1; 4.411
carboxy: O=C(O)CNC(=O)OCC1CC1; [NH]CC(=O)O + O=[C]OCC1CC1; 4.374
vinyl: C=CCNC(=O)OCC1CC1; C=CC[NH] + O=[C]OCC1CC1; 4.400
acetoxy: CC(=O)OCNC(=O)OCC1CC1; CC(=O)OC[NH] + O=[C]OCC1CC1; 4.512
benzyl: O=C(NCCc1ccccc1)OCC1CC1; O=[C]OCC1CC1 + [NH]CCc1ccccc1; 4.477
methylthio: CSCNC(=O)OCC1CC1; CSC[NH] + O=[C]OCC1CC1; 4.412
hydroxy: O=C(NCO)OCC1CC1; O=[C]OCC1CC1 + [NH]CO; 4.451
bromo: O=C(NCBr)OCC1CC1; O=[C]OCC1CC1 + [NH]CBr; 4.377
cyano: N#CCNC(=O)OCC1CC1; N#CC[NH] + O=[C]OCC1CC1; 4.399

nitro: COP(=O)(OC)C(C)C[N+](=O)[O-]; COP(=O)([CH]C[N+](=O)[O-])OC + [CH3]; 3.892
methyl: CCC(C)P(=O)(OC)OC; CC[CH]P(=O)(OC)OC + [CH3]; 3.776
carbamoyl: COP(=O)(OC)C(C)CC(N)=O; COP(=O)([CH]CC(N)=O)OC + [CH3]; 3.712
acetamido: COP(=O)(OC)C(C)CNC(C)=O; COP(=O)([CH]CNC(C)=O)OC + [CH3]; 3.830
mercapto: COP(=O)(OC)C(C)CS; COP(=O)([CH]CS)OC + [CH3]; 3.718
ethynyl: C#CCC(C)P(=O)(OC)OC; C#CC[CH]P(=O)(OC)OC + [CH3]; 3.857
hydroxy: COP(=O)(OC)C(C)CO; COP(=O)([CH]CO)OC + [CH3]; 3.822
H: COP(=O)(OC)C(C)C; C[CH]P(=O)(OC)OC + [CH3]; 3.784

mercapto: CC(=O)CCSCS; CC(=O)C[CH]SCS + [H]; 4.090
dihydroxyboryl: CC(=O)CCSCB(O)O; CC(=O)C[CH]SCB(O)O + [H]; 3.960
2-thienyl: CC(=O)CCSCc1cccs1; CC(=O)C[CH]SCc1cccs1 + [H]; 4.078
H: CSCCC(C)=O; CS[CH]CC(C)=O + [H]; 4.006
aminomethyl: CC(=O)CCSCCN; CC(=O)C[CH]SCCN + [H]; 4.027
hydroxymethyl: CC(=O)CCSCCO; CC(=O)C[CH]SCCO + [H]; 3.992
propargyl: C#CCCSCCC(C)=O; C#CCCS[CH]CC(C)=O + [H]; 4.016